Conformers of CC(=O)OCC(=O)[C@H](O)S(C)(=O)=O, computed (gas phase, atoms numbered as in the SMILES, hydrogens last, machine-learned potential, ±0.004 eV):

{"conformer": "1", "shape": "C1-C2-O4-C5 178°; C2-O4-C5-C6 -66°; O4-C5-C6-O7 -24°; C5-C6-C8-O9 -178°; C6-C8-O9-H20 -10°; hydrogen bond O9-H···O7 1.99 Å", "energy_above_the_lowest_ev": 0.000}
{"conformer": "2", "shape": "C1-C2-O4-C5 170°; C2-O4-C5-C6 -148°; O4-C5-C6-O7 -152°; C5-C6-C8-O9 -174°; C6-C8-O9-H20 -15°; hydrogen bond O9-H···O7 1.99 Å", "energy_above_the_lowest_ev": 0.056}
{"conformer": "3", "shape": "C1-C2-O4-C5 -174°; C2-O4-C5-C6 81°; O4-C5-C6-O7 -13°; C5-C6-C8-O9 -177°; C6-C8-O9-H20 -11°; hydrogen bond O9-H···O7 1.99 Å", "energy_above_the_lowest_ev": 0.091}
{"conformer": "4", "shape": "C1-C2-O4-C5 173°; C2-O4-C5-C6 -73°; O4-C5-C6-O7 -2°; C5-C6-C8-O9 10°; C6-C8-O9-H20 -165°; hydrogen bond O9-H···O13 2.17 Å", "energy_above_the_lowest_ev": 0.094}